**Tautomeric equilibria (calculated, isolated molecules, 298.15 K, from a machine-learned potential, ±3 kJ/mol)**

tautomer A: tautomer B | ΔH (A to B) (kJ/mol) | ΔG (A to B) (kJ/mol)
- CC(=O)c1ccc(C2CC2)cc1S: CC(=O)C1=CC=C(C2CC2)CC1=S | 113 | 109
- CC(=O)c1ccc(C2CC2)cc1S: CC(=O)C1C=CC(=C2CC2)C=C1S | 150 | 144
- CC(=O)c1ccc(C2CC2)cc1S: CC(O)=C1C=CC(C2CC2)=CC1=S | 31 | 33
- CC(=O)c1ccc(C2CC2)cc1S: C=C(O)C1C=CC(=C2CC2)C=C1S | 196 | 192
- CC(=O)NC(=Cc1ccc([N+](=O)[O-])cc1)C1CC1: CC(=O)N=C(Cc1ccc([N+](=O)[O-])cc1)C1CC1 | 10 | 9
- CC(=O)NC(=Cc1ccc([N+](=O)[O-])cc1)C1CC1: CC(O)=NC(=Cc1ccc([N+](=O)[O-])cc1)C1CC1 | 39 | 40
- CC(=O)NC(=Cc1ccc([N+](=O)[O-])cc1)C1CC1: C=C(O)N=C(Cc1ccc([N+](=O)[O-])cc1)C1CC1 | 87 | 90
- CC(=O)NC(=Cc1ccc([N+](=O)[O-])cc1)C1CC1: C=C(O)NC(=Cc1ccc([N+](=O)[O-])cc1)C1CC1 | 98 | 100
- COC(=O)CNC(=O)NCC(=O)OC: COC(=O)CN=C(O)NCC(=O)OC | 61 | 65
- COC(=O)CNC(=O)NCC(=O)OC: COC(=O)CNC(=O)NC=C(O)OC | 95 | 94
- COC(=O)CNC(=O)NCC(=O)OC: COC(O)=CN=C(O)NC=C(O)OC | 257 | 261
- COC(=O)CNC(=O)NCC(=O)OC: COC(=O)CN=C(O)NC=C(O)OC | 146 | 152